**Bond dissociation enthalpies of C=Cc1nc(SC)cs1, calculated (gas phase, 298.15 K, machine-learned potential, ±2 kJ/mol)**

bond	radicals formed	bond dissociation enthalpy (kJ/mol)
C-C	vinyl radical ([CH]=C) + CSc1cs[c]n1	489.2
C-S	C=Cc1n[c]cs1 + C[S]	370.1
C-S	C=Cc1nc([S])cs1 + methyl radical ([CH3])	280.3
C-H	[CH]=Cc1nc(SC)cs1 + hydrogen atom ([H])	467.6
C-H	C=[C]c1nc(SC)cs1 + hydrogen atom ([H])	431.2
C-H	[CH2]Sc1csc(C=C)n1 + hydrogen atom ([H])	396.4
C-H	C=Cc1nc(SC)[c]s1 + hydrogen atom ([H])	498.3